Conformers (computed, isolated molecules, atoms numbered as in the SMILES, hydrogens last, ±0.1 kcal/mol):

N/N=C/C=C/Cc1ccccc1:

conformer: shape | ΔE (kcal/mol)
1: H13-N1-N2-C3 29°; N2-C3-C4-C5 179°; C4-C5-C6-C7 -121°; C5-C6-C7-C8 58° | 0.00
2: H13-N1-N2-C3 30°; N2-C3-C4-C5 179°; C4-C5-C6-C7 119°; C5-C6-C7-C8 -62° | 0.00
3: H13-N1-N2-C3 -30°; N2-C3-C4-C5 180°; C4-C5-C6-C7 -2°; C5-C6-C7-C8 89° | 0.12
4: H13-N1-N2-C3 154°; N2-C3-C4-C5 0°; C4-C5-C6-C7 1°; C5-C6-C7-C8 89° | 2.89
5: H13-N1-N2-C3 -153°; N2-C3-C4-C5 7°; C4-C5-C6-C7 119°; C5-C6-C7-C8 119° | 3.19

N/N=C/C=C\Cc1ccccc1:

1: H13-N1-N2-C3 -29°; N2-C3-C4-C5 -179°; C4-C5-C6-C7 112°; C5-C6-C7-C8 -51° | 0.00
2: H13-N1-N2-C3 29°; N2-C3-C4-C5 180°; C4-C5-C6-C7 111°; C5-C6-C7-C8 121° | 0.00
3: H13-N1-N2-C3 -29°; N2-C3-C4-C5 -179°; C4-C5-C6-C7 118°; C5-C6-C7-C8 -64° | 0.08
4: H13-N1-N2-C3 -29°; N2-C3-C4-C5 -178°; C4-C5-C6-C7 36°; C5-C6-C7-C8 53° | 1.07

N/N=C\C=C/Cc1ccccc1:

1: H13-N1-N2-C3 -162°; N2-C3-C4-C5 164°; C4-C5-C6-C7 115°; C5-C6-C7-C8 127° | 0.00
2: H13-N1-N2-C3 -39°; N2-C3-C4-C5 164°; C4-C5-C6-C7 114°; C5-C6-C7-C8 -63° | 0.04
3: H13-N1-N2-C3 39°; N2-C3-C4-C5 -163°; C4-C5-C6-C7 116°; C5-C6-C7-C8 98° | 0.17
4: H13-N1-N2-C3 27°; N2-C3-C4-C5 57°; C4-C5-C6-C7 122°; C5-C6-C7-C8 96° | 0.89

N/N=C\C=C\Cc1ccccc1:

1: H13-N1-N2-C3 -36°; N2-C3-C4-C5 176°; C4-C5-C6-C7 3°; C5-C6-C7-C8 91° | 0.00
2: H13-N1-N2-C3 39°; N2-C3-C4-C5 -173°; C4-C5-C6-C7 119°; C5-C6-C7-C8 101° | 0.59
3: H13-N1-N2-C3 39°; N2-C3-C4-C5 -174°; C4-C5-C6-C7 -121°; C5-C6-C7-C8 81° | 0.69
4: H13-N1-N2-C3 162°; N2-C3-C4-C5 -175°; C4-C5-C6-C7 -123°; C5-C6-C7-C8 -85° | 0.80
5: H13-N1-N2-C3 31°; N2-C3-C4-C5 31°; C4-C5-C6-C7 119°; C5-C6-C7-C8 111° | 1.79

N/N=C\C=C/c1ccc(C(F)(F)F)cc1:

1: H16-N1-N2-C3 -163°; N2-C3-C4-C5 162°; C4-C5-C6-C7 -33°; C8-C9-C10-F11 -17° | 0.00
2: H16-N1-N2-C3 -163°; N2-C3-C4-C5 163°; C4-C5-C6-C7 148°; C8-C9-C10-F11 70° | 0.01
3: H16-N1-N2-C3 155°; N2-C3-C4-C5 48°; C4-C5-C6-C7 16°; C8-C9-C10-F11 54° | 1.04
4: H16-N1-N2-C3 -157°; N2-C3-C4-C5 -166°; C4-C5-C6-C7 37°; C8-C9-C10-F11 41° | 1.08

N/N=C\C=C\c1ccc(C(F)(F)F)cc1:

1: H16-N1-N2-C3 -163°; N2-C3-C4-C5 173°; C4-C5-C6-C7 172°; C8-C9-C10-F11 31° | 0.00
2: H16-N1-N2-C3 -163°; N2-C3-C4-C5 173°; C4-C5-C6-C7 168°; C8-C9-C10-F11 80° | 0.03
3: H16-N1-N2-C3 -32°; N2-C3-C4-C5 -29°; C4-C5-C6-C7 160°; C8-C9-C10-F11 -161° | 1.72
4: H16-N1-N2-C3 -27°; N2-C3-C4-C5 61°; C4-C5-C6-C7 -162°; C8-C9-C10-F11 155° | 4.61